## Computed bond lengths and angles (isolated molecules, atoms numbered as in the SMILES, hydrogens last)

### C=C(C)N(C(=O)O)[N+](=O)[O-]

bond,length (Å)
C1=C2,1.327
C2-C3,1.491
C2-N4,1.448
N4-C5,1.439
C5=O6,1.194
C5-O7,1.314
N4-N8,1.389
N8=O9,1.233
N8-O10,1.207

angle,value (degrees)
C1-C2-C3,127.0
C1-C2-N4,117.4
C3-C2-N4,115.5
C2-N4-C5,117.6
C2-N4-N8,115.4
C5-N4-N8,124.2
N4-C5-O6,117.9
N4-C5-O7,117.0
O6-C5-O7,125.1
N4-N8-O9,118.3
N4-N8-O10,116.8
O9-N8-O10,124.9

### NC/C=C/OCC(N)=O

bond,length (Å)
N1-C2,1.463
C2-C3,1.501
C3=C4,1.334
C4-O5,1.360
O5-C6,1.414
C6-C7,1.515
C7-N8,1.349
C7=O9,1.215

angle,value (degrees)
N1-C2-C3,115.3
C2-C3-C4,121.1
C3-C4-O5,127.8
C4-O5-C6,115.9
O5-C6-C7,110.7
C6-C7-N8,115.8
C6-C7-O9,119.6
N8-C7-O9,124.5

### NC/C=C\OCC(N)=O

bond,length (Å)
N1-C2,1.476
C2-C3,1.500
C3=C4,1.332
C4-O5,1.360
O5-C6,1.415
C6-C7,1.521
C7-N8,1.345
C7=O9,1.219

angle,value (degrees)
N1-C2-C3,109.9
C2-C3-C4,121.7
C3-C4-O5,120.7
C4-O5-C6,115.2
O5-C6-C7,114.1
C6-C7-N8,116.2
C6-C7-O9,119.0
N8-C7-O9,124.8